Bond lengths and angles (calculated, isolated molecules, atoms numbered as in the SMILES, hydrogens last)

**CCc1nnc(C(C)(C)C#N)cc1S**

| bond | length (Å) |
| --- | --- |
| C1-C2 | 1.529 |
| C2-C3 | 1.498 |
| C3:N4 | 1.332 |
| N4:N5 | 1.328 |
| N5:C6 | 1.331 |
| C6-C7 | 1.525 |
| C7-C8 | 1.535 |
| C7-C9 | 1.535 |
| C7-C10 | 1.470 |
| C10#N11 | 1.157 |
| C6:C12 | 1.392 |
| C12:C13 | 1.382 |
| C13-S14 | 1.754 |
| C13:C3 | 1.407 |

| angle | value (degrees) |
| --- | --- |
| C1-C2-C3 | 111.5 |
| C2-C3-N4 | 115.9 |
| C2-C3-C13 | 122.5 |
| N4-C3-C13 | 121.6 |
| C3-N4-N5 | 121.0 |
| N4-N5-C6 | 119.7 |
| N5-C6-C7 | 113.7 |
| N5-C6-C12 | 122.8 |
| C7-C6-C12 | 123.5 |
| C6-C7-C8 | 109.7 |
| C6-C7-C9 | 109.8 |
| C6-C7-C10 | 109.7 |
| C8-C7-C9 | 110.2 |
| C8-C7-C10 | 108.8 |

**CC(=O)NN1CCN(C(C)=O)CC1**

| bond | length (Å) |
| --- | --- |
| C1-C2 | 1.504 |
| C2=O3 | 1.215 |
| C2-N4 | 1.372 |
| N4-N5 | 1.395 |
| N5-C6 | 1.463 |
| C6-C7 | 1.517 |
| C7-N8 | 1.450 |
| N8-C9 | 1.367 |
| C9-C10 | 1.511 |
| C9=O11 | 1.220 |
| N8-C12 | 1.447 |
| C12-C13 | 1.519 |
| C13-N5 | 1.459 |

| angle | value (degrees) |
| --- | --- |
| C1-C2-O3 | 123.6 |
| C1-C2-N4 | 116.4 |
| O3-C2-N4 | 120.1 |
| C2-N4-N5 | 122.0 |
| N4-N5-C6 | 110.9 |
| N4-N5-C13 | 109.8 |
| C6-N5-C13 | 110.9 |
| N5-C6-C7 | 109.8 |
| C6-C7-N8 | 109.9 |
| C7-N8-C9 | 120.0 |
| C7-N8-C12 | 114.0 |
| C9-N8-C12 | 126.0 |
| N8-C9-C10 | 117.1 |
| N8-C9-O11 | 121.7 |

**C/N=C(/C[S@](C)=O)C(F)(F)F**

| bond | length (Å) |
| --- | --- |
| C1-N2 | 1.453 |
| N2=C3 | 1.267 |
| C3-C4 | 1.499 |
| C4-S5 | 1.835 |
| S5-C6 | 1.793 |
| S5=O7 | 1.481 |
| C3-C8 | 1.532 |
| C8-F9 | 1.344 |
| C8-F10 | 1.330 |
| C8-F11 | 1.329 |

| angle | value (degrees) |
| --- | --- |
| C1-N2-C3 | 122.8 |
| N2-C3-C4 | 119.0 |
| N2-C3-C8 | 124.0 |
| C4-C3-C8 | 116.9 |
| C3-C4-S5 | 110.4 |
| C4-S5-C6 | 96.7 |
| C4-S5-O7 | 106.4 |
| C6-S5-O7 | 106.5 |
| C3-C8-F9 | 109.9 |
| C3-C8-F10 | 111.9 |
| C3-C8-F11 | 112.3 |
| F9-C8-F10 | 106.9 |
| F9-C8-F11 | 107.5 |
| F10-C8-F11 | 108.1 |